**Conformers (computed, gas phase, atoms numbered as in the SMILES, hydrogens last, ±0.004 eV)**

**c1ccc2c(c1)CCC[C@@H]2CO[C@@H]1OCCS1**

| conformer | shape | ΔE (eV) |
| --- | --- | --- |
| 1 | C9-C10-C11-O12 170°; C10-C11-O12-C13 167°; C11-O12-C13-O14 -67° | 0.000 |
| 2 | C9-C10-C11-O12 56°; C10-C11-O12-C13 178°; C11-O12-C13-O14 -73° | 0.037 |
| 3 | C9-C10-C11-O12 158°; C10-C11-O12-C13 -173°; C11-O12-C13-O14 -68° | 0.047 |
| 4 | C9-C10-C11-O12 159°; C10-C11-O12-C13 -83°; C11-O12-C13-O14 -74° | 0.093 |
| 5 | C9-C10-C11-O12 168°; C10-C11-O12-C13 -87°; C11-O12-C13-O14 -75° | 0.097 |

**c1ccc2c(c1)CCC[C@@H]2CO[C@H]1OCCS1**

| conformer | shape | ΔE (eV) |
| --- | --- | --- |
| 1 | C9-C10-C11-O12 60°; C10-C11-O12-C13 -176°; C11-O12-C13-O14 71° | 0.000 |
| 2 | C9-C10-C11-O12 -63°; C10-C11-O12-C13 -150°; C11-O12-C13-O14 67° | 0.007 |
| 3 | C9-C10-C11-O12 65°; C10-C11-O12-C13 -162°; C11-O12-C13-O14 -56° | 0.010 |
| 4 | C9-C10-C11-O12 59°; C10-C11-O12-C13 -178°; C11-O12-C13-O14 72° | 0.044 |
| 5 | C9-C10-C11-O12 157°; C10-C11-O12-C13 178°; C11-O12-C13-O14 71° | 0.061 |